# Bonds broken and formed (computed, gas phase, 298.15 K, bond dissociation enthalpies in kcal/mol, ±0.6 kcal/mol)

C#Cc1ccc(SC)cc1C(C)=O + hydrogen chloride, Cl → C#Cc1ccc(SC)c(Cl)c1C(C)=O + hydrogen, [H][H]
Broken: C-H in C#Cc1ccc(SC)cc1C(C)=O 113.9, Cl-H in hydrogen chloride, Cl 103.0
Formed: C-Cl in C#Cc1ccc(SC)c(Cl)c1C(C)=O 93.1, H-H in hydrogen, [H][H] 104.1
ΔH = 216.9 - 197.2 = 19.7 kcal/mol